# Calculated bond dissociation enthalpies (isolated molecules, 298.15 K, from a machine-learned potential, ±0.5 kcal/mol)

## COC(CC1CC1)=NCC1CC1

bond	radicals formed	bond dissociation enthalpy (kcal/mol)
C-H	COC(CC1CC1)=NCC1[CH]C1 + hydrogen atom, [H]	108.9
C-H	COC(CC1[CH]C1)=NCC1CC1 + hydrogen atom, [H]	108.8
C-H	COC(CC1CC1)=NC[C]1CC1 + hydrogen atom, [H]	106.9
C-H	COC(C[C]1CC1)=NCC1CC1 + hydrogen atom, [H]	106.1
C-H	[CH2]OC(CC1CC1)=NCC1CC1 + hydrogen atom, [H]	99.4
C-O	methoxy radical, C[O] + [C](CC1CC1)=NCC1CC1	95.6
C-C	[CH2]C(=NCC1CC1)OC + [CH]1CC1	91.3
C-C	CO[C]=NCC1CC1 + [CH2]C1CC1	90.5
C-H	COC([CH]C1CC1)=NCC1CC1 + hydrogen atom, [H]	88.7
C-C	[CH2]N=C(CC1CC1)OC + [CH]1CC1	87.8
C-H	COC(CC1CC1)=N[CH]C1CC1 + hydrogen atom, [H]	84.8
C-N	COC(=[N])CC1CC1 + [CH2]C1CC1	76.7
C-O	methyl radical, [CH3] + [O]C(CC1CC1)=NCC1CC1	72.2

## CSc1ccc2cc(-c3ccccc3)oc2c1

bond	radicals formed	bond dissociation enthalpy (kcal/mol)
C-C	CSc1ccc2c[c]oc2c1 + phenyl radical, [c]1ccccc1	128.1
C-H	CSc1ccc2[c]c(-c3ccccc3)oc2c1 + hydrogen atom, [H]	119.8
C-H	CSc1[c]c2oc(-c3ccccc3)cc2cc1 + hydrogen atom, [H]	114.6
C-H	CSc1ccc2cc(-c3[c]cccc3)oc2c1 + hydrogen atom, [H]	113.6
C-H	CSc1c[c]c2cc(-c3ccccc3)oc2c1 + hydrogen atom, [H]	113.4
C-H	CSc1ccc2cc(-c3cc[c]cc3)oc2c1 + hydrogen atom, [H]	113.1
C-H	CSc1[c]cc2cc(-c3ccccc3)oc2c1 + hydrogen atom, [H]	113.1
C-H	CSc1ccc2cc(-c3c[c]ccc3)oc2c1 + hydrogen atom, [H]	112.7
C-H	[CH2]Sc1ccc2cc(-c3ccccc3)oc2c1 + hydrogen atom, [H]	93.7
C-S	C[S] + [c]1ccc2cc(-c3ccccc3)oc2c1	86.7
C-S	methyl radical, [CH3] + [S]c1ccc2cc(-c3ccccc3)oc2c1	65.2

## CCc1ccc(C(C)(C)C)o1

bond	radicals formed	bond dissociation enthalpy (kcal/mol)
C-H	CCc1[c]cc(C(C)(C)C)o1 + hydrogen atom, [H]	119.5
C-H	CCc1c[c]c(C(C)(C)C)o1 + hydrogen atom, [H]	119.4
C-C	ethyl radical, [CH2]C + CC(C)(C)c1cc[c]o1	111.4
C-C	CCc1cc[c]o1 + tert-butyl radical, C[C](C)C	109.3
C-H	[CH2]C(C)(C)c1ccc(CC)o1 + hydrogen atom, [H]	103.0
C-H	[CH2]Cc1ccc(C(C)(C)C)o1 + hydrogen atom, [H]	102.0
C-H	C[CH]c1ccc(C(C)(C)C)o1 + hydrogen atom, [H]	84.1
C-C	methyl radical, [CH3] + [CH2]c1ccc(C(C)(C)C)o1	74.0
C-C	CCc1ccc([C](C)C)o1 + methyl radical, [CH3]	73.0